Bond strengths, calculated (isolated molecules, 298.15 K, ±0.5 kcal/mol)

CC(=O)C1CC2CCCNC2C1

bond: radicals formed; bond dissociation enthalpy (kcal/mol)
C-C: acetyl radical, C[C]=O + [CH]1CC2CCCNC2C1; 81.8
C-C: methyl radical, [CH3] + O=[C]C1CC2CCCNC2C1; 83.7
C-H: CC(=O)[C]1CC2CCCNC2C1 + hydrogen atom, [H]; 86.6
C-H: CC(=O)C1C[C]2NCCCC2C1 + hydrogen atom, [H]; 91.2
C-H: CC(=O)C1CC2CC[CH]NC2C1 + hydrogen atom, [H]; 92.4
N-H: CC(=O)C1CC2CCC[N]C2C1 + hydrogen atom, [H]; 94.9
C-H: CC(=O)C1C[C]2CCCNC2C1 + hydrogen atom, [H]; 96.7
C-H: [CH2]C(=O)C1CC2CCCNC2C1 + hydrogen atom, [H]; 96.8
C-H: CC(=O)C1[CH]C2CCCNC2C1 + hydrogen atom, [H]; 98.5
C-H: CC(=O)C1CC2[CH]CCNC2C1 + hydrogen atom, [H]; 98.6
C-H: CC(=O)C1[CH]C2NCCCC2C1 + hydrogen atom, [H]; 99.7
C-H: CC(=O)C1CC2C[CH]CNC2C1 + hydrogen atom, [H]; 100.0

CC(=O)C1CC2CCNCC21

C-C: methyl radical, [CH3] + O=[C]C1CC2CCNCC12; 84.3
C-C: acetyl radical, C[C]=O + [CH]1CC2CCNCC12; 86.7
C-H: CC(=O)C1CC2CCN[CH]C21 + hydrogen atom, [H]; 89.5
C-H: CC(=O)[C]1CC2CCNCC12 + hydrogen atom, [H]; 92.7
C-H: CC(=O)C1CC2C[CH]NCC21 + hydrogen atom, [H]; 94.3
N-H: CC(=O)C1CC2CC[N]CC21 + hydrogen atom, [H]; 95.7
C-H: [CH2]C(=O)C1CC2CCNCC21 + hydrogen atom, [H]; 97.5
C-H: CC(=O)C1CC2[CH]CNCC21 + hydrogen atom, [H]; 98.1
C-H: CC(=O)C1C[C]2CCNCC21 + hydrogen atom, [H]; 99.6
C-H: CC(=O)C1CC2CCNC[C]21 + hydrogen atom, [H]; 101.8
C-H: CC(=O)C1[CH]C2CCNCC21 + hydrogen atom, [H]; 102.7

CC(=O)C1CCCC(OCc2ccccc2)CC1

C-O: CC(=O)C1CCCC([O])CC1 + benzyl radical, [CH2]c1ccccc1; 73.3
C-C: acetyl radical, C[C]=O + [CH]1CCCC(OCc2ccccc2)CC1; 79.6
C-H: CC(=O)C1CCCC(O[CH]c2ccccc2)CC1 + hydrogen atom, [H]; 83.0
C-C: methyl radical, [CH3] + O=[C]C1CCCC(OCc2ccccc2)CC1; 83.5
C-O: CC(=O)C1CC[CH]CCC1 + [O]Cc1ccccc1; 84.9
C-H: CC(=O)[C]1CCCC(OCc2ccccc2)CC1 + hydrogen atom, [H]; 85.8
C-H: CC(=O)C1CCC[C](OCc2ccccc2)CC1 + hydrogen atom, [H]; 93.3
C-H: CC(=O)C1[CH]CC(OCc2ccccc2)CCC1 + hydrogen atom, [H]; 95.3
C-H: CC(=O)C1C[CH]C(OCc2ccccc2)CCC1 + hydrogen atom, [H]; 95.6
C-H: [CH2]C(=O)C1CCCC(OCc2ccccc2)CC1 + hydrogen atom, [H]; 96.3
C-H: CC(=O)C1[CH]CCC(OCc2ccccc2)CC1 + hydrogen atom, [H]; 96.9
C-H: CC(=O)C1CC[CH]C(OCc2ccccc2)CC1 + hydrogen atom, [H]; 97.1
C-H: CC(=O)C1C[CH]CC(OCc2ccccc2)CC1 + hydrogen atom, [H]; 97.5
C-C: [CH2]OC1CCCC(C(C)=O)CC1 + phenyl radical, [c]1ccccc1; 98.9
C-H: CC(=O)C1CCCC(OCc2c[c]ccc2)CC1 + hydrogen atom, [H]; 112.4
C-H: CC(=O)C1CCCC(OCc2[c]cccc2)CC1 + hydrogen atom, [H]; 112.6
C-H: CC(=O)C1CCCC(OCc2cc[c]cc2)CC1 + hydrogen atom, [H]; 112.8